**Geometry and vibrations, calculated (gas phase, Å, at the energy minimum)**

S[C@@H]1C=CCOO1, C4H6O2S:

13
S[C@@H]1C=CCOO1 C4H6O2S
S -1.7324 -0.7335 1.8389
C -0.0965 -0.8240 1.0517
C 0.5096 0.5269 0.8415
C 0.7237 0.9756 -0.3929
C 0.2655 0.1678 -1.5657
O -0.7017 -0.7869 -1.1661
O -0.0615 -1.5862 -0.1357
H -2.2208 0.1871 1.0013
H 0.5081 -1.4158 1.7410
H 0.7680 1.0990 1.7205
H 1.2059 1.9263 -0.5735
H 1.0993 -0.3246 -2.0738
H -0.2671 0.7884 -2.2872

Harmonic vibrations (cm^-1): 126, 203, 252, 293, 431, 464, 491, 588, 663, 731, 816, 868, 926, 935, 970, 994, 1038, 1069, 1085, 1183, 1259, 1268, 1329, 1379, 1416, 1476, 1700, 2713, 3028, 3077, 3093, 3186, 3210
Zero-point energy: 2.620 eV
Entropy at 298.15 K (vibrations below 60 cm^-1 counted as 60): 338.3 J/(mol K)
Rotational constants (GHz): 4.201, 1.787, 1.512

Br/C(=C\Cc1ccccc1)C1CC1, C12H13Br:

26
Br/C(=C\Cc1ccccc1)C1CC1 C12H13Br
Br 1.7325 -1.0961 -2.6059
C 0.1721 -1.4571 -1.5662
C 0.2102 -1.4037 -0.2359
C 1.3628 -1.0192 0.6382
C 1.1044 0.3087 1.3122
C 0.9724 0.4055 2.6946
C 0.7141 1.6328 3.3000
C 0.5851 2.7777 2.5245
C 0.7179 2.6907 1.1409
C 0.9732 1.4651 0.5405
C -1.0107 -1.7522 -2.3990
C -2.3905 -1.4336 -1.8966
C -1.7838 -0.6049 -2.9933
H -0.7236 -1.6255 0.2700
H 2.2754 -0.9660 0.0461
H 1.5086 -1.7855 1.4014
H 1.0739 -0.4845 3.3026
H 0.6136 1.6918 4.3747
H 0.3837 3.7310 2.9920
H 0.6224 3.5785 0.5314
H 1.0720 1.3976 -0.5360
H -0.9120 -2.6253 -3.0306
H -2.4804 -0.9742 -0.9246
H -3.1815 -2.1218 -2.1517
H -1.4506 0.3885 -2.7322
H -2.1612 -0.7185 -3.9973

Harmonic vibrations (cm^-1): 22, 26, 44, 66, 146, 161, 174, 270, 325, 335, 364, 410, 450, 506, 534, 586, 621, 631, 711, 761, 787, 804, 833, 859, 860, 879, 926, 927, 947, 988, 1005, 1018, 1027, 1050, 1054, 1075, 1088, 1106, 1131, 1158, 1172, 1199, 1202, 1212, 1225, 1226, 1293, 1333, 1345, 1365, 1404, 1472, 1484, 1489, 1512, 1532, 1633, 1652, 1710, 3050, 3105, 3148, 3152, 3155, 3161, 3169, 3171, 3186, 3195, 3207, 3237, 3250
Zero-point energy: 5.847 eV
Entropy at 298.15 K (vibrations below 60 cm^-1 counted as 60): 472.2 J/(mol K)
Rotational constants (GHz): 0.951, 0.319, 0.284